# Computed geometry (gas phase, Å, at the energy minimum)

## O=C/C(O)=C/C(=O)COc1ccccc1, C11H10O4

Rotational constants (GHz): 0.876, 0.380, 0.328

25
O=C/C(O)=C/C(=O)COc1ccccc1
H 1.3205 -3.1890 0.3838
C -2.2242 0.0924 0.2906
C 0.9273 -2.5719 -0.4116
H -3.1200 0.7024 0.1766
C -1.3240 0.7858 1.2970
H -0.5231 -1.6613 0.8721
H -0.1271 1.8332 -0.2332
C -0.0970 -0.9740 -2.4357
H 2.2449 3.5833 2.1211
H -0.3167 1.5510 3.1993
C 0.9491 -1.8429 -2.6972
H 2.2844 -3.3259 -1.8906
C -0.1260 -1.7008 -0.1311
O 0.4436 2.1596 3.0323
H -2.5195 -0.8762 0.6965
C 0.5256 2.2883 1.7141
C -0.6355 -0.9047 -1.1515
H -0.5128 -0.3416 -3.2067
C 1.4683 -2.6492 -1.6851
O -1.6646 -0.0137 -0.9958
H 1.3622 -1.8913 -3.6946
O 1.8458 3.4857 0.1394
C 1.6343 3.1973 1.2904
C -0.2844 1.6697 0.8203
O -1.5312 0.5939 2.4994

## O=C/C(O)=C\C(=O)CS, C5H6O3S

Rotational constants (GHz): 3.095, 0.645, 0.567

15
O=C/C(O)=C\C(=O)CS
O -0.7808 -0.5569 -1.4670
H -2.0523 1.5789 -1.6380
O 1.3917 -0.9400 2.2090
C -0.6507 0.3216 -0.6328
C 0.6748 -2.2667 0.3911
C -1.3109 1.6655 -0.8503
C 0.1386 0.2017 0.6037
S -0.0610 2.9122 -1.2684
H 0.2542 1.0930 1.2056
H 0.3716 2.3026 -2.3781
H 0.1373 -2.3626 -0.5520
H 1.7063 -1.8532 2.3216
O 1.2474 -3.1897 0.9355
C 0.7141 -0.9317 1.0557
H -1.7803 2.0254 0.0644

## O=C/C(O)=C/C(=O)Cc1ccc(Cl)cc1, C11H9ClO3

Rotational constants (GHz): 0.907, 0.243, 0.218

24
O=C/C(O)=C/C(=O)Cc1ccc(Cl)cc1
H -3.7967 2.6202 1.7994
H -0.8691 1.3193 3.0711
C 0.9909 -0.9900 -0.3716
H -0.3996 -1.9722 -1.6782
O 0.2228 0.0816 2.6718
C -3.4123 1.7772 1.2051
C -1.5200 0.1561 1.1037
O -3.9748 1.3676 0.2203
C 2.0969 0.0530 -2.7001
O -1.7055 1.7855 2.8259
C 0.4533 -1.3090 -1.6154
H -0.3583 -2.2829 0.6735
C -2.1402 1.1887 1.7220
H 1.1420 -1.9399 1.5578
Cl 2.7874 0.7010 -4.1482
C 1.0009 -0.7926 -2.7849
C 2.6509 0.3876 -1.4705
H -1.9598 -0.2454 0.2040
H 2.5143 0.1262 0.6494
C -0.2884 -0.3847 1.6492
H 3.5055 1.0461 -1.4270
H 0.5861 -1.0427 -3.7500
C 0.3815 -1.5162 0.9051
C 2.0922 -0.1349 -0.3124

## O=C/C(O)=C\C(=O)Cc1ccc(Cl)cc1, C11H9ClO3

Rotational constants (GHz): 1.017, 0.222, 0.208

24
O=C/C(O)=C\C(=O)Cc1ccc(Cl)cc1
H 0.7894 -3.7179 -0.6507
H -2.3012 -0.5320 1.5214
H -1.0012 1.6346 -0.0645
O 2.1983 1.2123 0.6594
C 0.3141 0.2498 1.7540
C 1.8061 3.0149 -1.5939
H 1.0681 -0.0139 2.4931
C 0.6143 -1.8886 0.4699
H 2.6319 2.5916 -1.0229
C 0.0570 1.8135 -0.2060
O 1.9533 3.7755 -2.5300
H -0.0238 3.7545 -2.6269
C 0.9839 1.1316 0.7150
C -1.6188 -1.2239 1.0450
C -1.2494 -3.2348 -0.2010
C 0.4128 2.6409 -1.2106
H -0.4870 0.8032 2.2452
C -0.2485 -0.9817 1.0877
H -3.1902 -2.5393 0.3765
Cl -1.8703 -4.6371 -1.0027
C 0.1226 -3.0153 -0.1736
O -0.5153 3.2193 -1.9808
H 1.6814 -1.7081 0.4911
C -2.1277 -2.3492 0.4053